## Computed electron affinities of radicals (gas phase, 298.15 K, ±2 kJ/mol)

| radical | anion | electron affinity (kJ/mol) |
| --- | --- | --- |
| [CH2]C(=O)Nc1cc(N(C)C)n[nH]1 | [CH2-]C(=O)Nc1cc(N(C)C)n[nH]1 | 214 |
| CC(=O)[N]c1cc(N(C)C)n[nH]1 | CC(=O)[N-]c1cc(N(C)C)n[nH]1 | 263 |
| CC(=O)NC1=CC(N(C)C)=N[N]1 | CC(=O)Nc1cc(N(C)C)n[n-]1 | 219 |
| CCOc1nnc(C[NH])s1 | CCOc1nnc(C[NH-])s1 | 150 |
| CC(C)C(Br)CC([O])=O | CC(C)C(Br)CC(=O)[O-] | 369 |
| C[CH]C(=O)C(O)c1ccc(N)cc1 | C[CH-]C(=O)C(O)c1ccc(N)cc1 | 201 |
| CCC(=O)[C](O)c1ccc(N)cc1 | CCC(=O)[C-](O)c1ccc(N)cc1 | 146 |
| CCC(=O)C([O])c1ccc(N)cc1 | CCC(=O)C([O-])c1ccc(N)cc1 | 243 |
| CCC(=O)C(O)c1ccc([NH])cc1 | CCC(=O)C(O)c1ccc([NH-])cc1 | 190 |
| CN(C)C1=C[N]C(O)=N1 | CN(C)c1c[n-]c(O)n1 | 166 |
| CN(C)c1c[nH]c([O])n1 | CN(C)c1c[nH]c([O-])n1 | 165 |
| CC(C)[C](C(=O)O)C(=O)O | CC(C)[C-](C(=O)O)C(=O)O | 309 |
| CC(C)C(C([O])=O)C(=O)O | CC(C)C(C(=O)[O-])C(=O)O | 437 |